Calculated deprotonation enthalpies (isolated molecules, 298.15 K, from a machine-learned potential, ±0.5 kcal/mol)

CSC1CCCCC1C(N)=O

ion formed	atom	deprotonation enthalpy (kcal/mol)
CSC1CCCCC1C([NH-])=O	N	356.3
CSC1CCCC[C-]1C(N)=O	C	365.2

CSC1CCCCC1CN

ion formed	atom	deprotonation enthalpy (kcal/mol)
CSC1CCCCC1C[NH-]	N	387.7